## Reaction energies, calculated (isolated molecules, 298.15 K, ±0.3 to 0.9 kcal/mol)

| reaction | ΔH (kcal/mol) |
| --- | --- |
| COC(=O)CN=CCN(C)C + C ⇌ C=NCC(=O)OC + CCN(C)C | 9.2 |
| COC(=O)CN=CCN(C)C + [H][H] ⇌ COC(=O)CNCCN(C)C | -23.0 |
| COC(=O)CN=CCN(C)C + ClCl ⇌ COC(=O)CN=CC(Cl)N(C)C + Cl | -31.7 |
| COC(=O)CN=CCN(C)C + C ⇌ CN=CCN(C)C + COC(C)=O | 1.6 |
| CC(=O)NC(O)C(=O)OCF + C ⇌ CC(=O)NCO + CC(=O)OCF | 1.1 |
| CC(=O)NC(O)C(=O)OCF + O ⇌ CC(=O)NC(O)C(=O)O + OCF | -4.0 |
| CC(=O)NC(O)C(=O)OCF + C ⇌ CC + O=CNC(O)C(=O)OCF | 10.9 |
| CC(=O)NC(O)C(=O)OCF + O ⇌ CC(=O)O + NC(O)C(=O)OCF | 3.5 |
| Clc1ccc(Br)nn1 + ClCl ⇌ Clc1cc(Br)nnc1Cl + Cl | -26.1 |
| Clc1ccc(Br)nn1 + O[N+](=O)[O-] ⇌ O=[N+]([O-])c1cc(Br)nnc1Cl + O | -18.4 |
| Clc1ccc(Br)nn1 + Cl ⇌ Clc1ccc(Cl)nn1 + Br | 0.6 |
| Clc1ccc(Br)nn1 + ClCl ⇌ Clc1cc(Cl)c(Br)nn1 + Cl | -26.1 |
| N#CC(N)Cc1cccs1 + C ⇌ CC#N + NCCc1cccs1 | 2.2 |
| N#CC(N)Cc1cccs1 + ClCl ⇌ N#CC(N)Cc1cc(Cl)cs1 + Cl | -27.4 |
| N#CC(N)Cc1cccs1 + O[N+](=O)[O-] ⇌ N#CC(N)Cc1sccc1[N+](=O)[O-] + O | -28.0 |
| N#CC(N)Cc1cccs1 + O[N+](=O)[O-] ⇌ N#CC(N)Cc1ccc([N+](=O)[O-])s1 + O | -26.2 |
| OCCl + O ⇌ OCO + Cl | 0.2 |
| OCCl ⇌ O=CCl + [H][H] | 14.0 |
| OCCl + ClCl ⇌ OC(Cl)Cl + Cl | -28.9 |
| CC(=O)c1cncc(-c2ccccc2)c1 + CN ⇌ CN=C(C)c1cncc(-c2ccccc2)c1 + O | -0.2 |
| CC(=O)c1cncc(-c2ccccc2)c1 + CO ⇌ COC(C)(O)c1cncc(-c2ccccc2)c1 | -7.4 |
| CC(=O)c1cncc(-c2ccccc2)c1 + O ⇌ CC(O)(O)c1cncc(-c2ccccc2)c1 | -3.3 |
| CC(=O)c1cncc(-c2ccccc2)c1 + ClCl ⇌ CC(=O)c1cnc(Cl)c(-c2ccccc2)c1 + Cl | -28.8 |